**Calculated reaction enthalpies from bond strengths (isolated molecules, 298.15 K, bond dissociation enthalpies in kcal/mol, machine-learned potential, ±0.5 kcal/mol)**

C#CNC(N)=S + CCl -> CC#CNC(N)=S + Cl: ΔH -11.7 kcal/mol
  broken: C-H in C#CNC(N)=S 119.8, C-Cl in CCl 83.6
  formed: C-C in CC#CNC(N)=S 112.1, H-Cl in Cl 103.0